Computed conformers (isolated molecules, atoms numbered as in the SMILES, hydrogens last, ±0.004 eV)

CN(C)c1ncc(C2CC2)cn1

conformer	shape	energy above the lowest (eV)
1	C1-N2-C4-N5 167°; C6-C7-C8-C9 35°	0.000
2	C1-N2-C4-N5 13°; C6-C7-C8-C9 8°	0.024

O/N=C/[C@H]1CS[C@H]2COCC[C@H]12

conformer	shape	energy above the lowest (eV)
1	H13-O1-N2-C3 179°; N2-C3-C4-C5 123°; S6 on C7 equatorial; C4 on C12 equatorial	0.000
2	H13-O1-N2-C3 180°; N2-C3-C4-C5 -108°; S6 on C7 equatorial; C4 on C12 equatorial	0.035
3	H13-O1-N2-C3 -180°; N2-C3-C4-C5 -2°; S6 on C7 equatorial; C4 on C12 equatorial	0.041
4	H13-O1-N2-C3 180°; N2-C3-C4-C5 122°	0.234

O/N=C/[C@H]1CS[C@@H]2COCC[C@H]12

conformer	shape	energy above the lowest (eV)
1	H13-O1-N2-C3 179°; N2-C3-C4-C5 122°; S6 on C7 equatorial; C4 on C12 axial	0.000
2	H13-O1-N2-C3 180°; N2-C3-C4-C5 -108°; S6 on C7 equatorial; C4 on C12 axial	0.058
3	H13-O1-N2-C3 179°; N2-C3-C4-C5 131°; S6 on C7 axial; C4 on C12 equatorial	0.086
4	H13-O1-N2-C3 -179°; N2-C3-C4-C5 -129°; S6 on C7 axial; C4 on C12 equatorial	0.091
5	H13-O1-N2-C3 -180°; N2-C3-C4-C5 -61°; S6 on C7 equatorial; C4 on C12 axial	0.099

O/N=C\[C@H]1CS[C@H]2COCC[C@H]12

conformer	shape	energy above the lowest (eV)
1	H13-O1-N2-C3 -178°; N2-C3-C4-C5 143°; S6 on C7 equatorial; C4 on C12 equatorial	0.000
2	H13-O1-N2-C3 -179°; N2-C3-C4-C5 115°; S6 on C7 equatorial; C4 on C12 equatorial	0.010
3	H13-O1-N2-C3 179°; N2-C3-C4-C5 -64°; S6 on C7 equatorial; C4 on C12 equatorial	0.073
4	H13-O1-N2-C3 -179°; N2-C3-C4-C5 129°	0.242
5	H13-O1-N2-C3 179°; N2-C3-C4-C5 104°	0.246